Computed reaction energies (isolated molecules, 298.15 K, machine-learned potential, ±3 kJ/mol)

| reaction | type | reaction enthalpy (kJ/mol) | Gibbs energy of reaction (kJ/mol) | log10 K |
| --- | --- | --- | --- | --- |
| NNc1ncccn1 + nitric acid (O[N+](=O)[O-]) ⇌ NNc1ncc([N+](=O)[O-])cn1 + water (O) | nitration of the aromatic ring with nitric acid | -119.8 | -117.0 | 20.5 |
| NNc1ncccn1 + chlorine (ClCl) ⇌ NNc1nccc(Cl)n1 + hydrogen chloride (Cl) | chlorination of the aromatic ring | -131.1 | -129.5 | 22.7 |
| NNc1ncccn1 + nitric acid (O[N+](=O)[O-]) ⇌ NNc1nccc([N+](=O)[O-])n1 + water (O) | nitration of the aromatic ring with nitric acid | -116.8 | -113.8 | 19.9 |
| NNc1ncccn1 + chlorine (ClCl) ⇌ NNc1ncc(Cl)cn1 + hydrogen chloride (Cl) | chlorination of the aromatic ring | -113.2 | -111.5 | 19.5 |
| NNc1ncon1 + chlorine (ClCl) ⇌ NNc1noc(Cl)n1 + hydrogen chloride (Cl) | chlorination of the aromatic ring | -107.0 | -105.0 | 18.4 |
| NNc1ncon1 + nitric acid (O[N+](=O)[O-]) ⇌ NNc1noc([N+](=O)[O-])n1 + water (O) | nitration of the aromatic ring with nitric acid | -65.9 | -61.6 | 10.8 |